Conformers (calculated, isolated molecules, atoms numbered as in the SMILES, hydrogens last, ±0.4 kJ/mol)

C[C@@]12C[C@@H](C=O)CC[C@@H]1[C@](N)(F)N[C@H]2C(=O)Oc1ccn[nH]1:

conformer: shape, energy above the lowest (kJ/mol)
1: C3-C4-C5-O6 135°; C9-C10-N11-H35 -177°; N13-C14-C15-O16 23°; C14-C15-O17-C18 -173°; C15-O17-C18-C19 174°; C1 on C2 axial; C14 on C2 equatorial; C5 on C4 axial; C10 on C9 axial; hydrogen bond N13-H···O16 2.23 Å; hydrogen bond N22-H···O16 2.09 Å, 0.0
2: C3-C4-C5-O6 -1°; C9-C10-N11-H35 -56°; N13-C14-C15-O16 21°; C14-C15-O17-C18 -174°; C15-O17-C18-C19 176°; hydrogen bond N22-H···O16 2.09 Å, 7.4
3: C3-C4-C5-O6 136°; C9-C10-N11-H35 -74°; N13-C14-C15-O16 21°; C14-C15-O17-C18 -172°; C15-O17-C18-C19 173°; C1 on C2 axial; C14 on C2 equatorial; C5 on C4 axial; C10 on C9 axial; hydrogen bond N22-H···O16 2.09 Å, 9.7
4: C3-C4-C5-O6 134°; C9-C10-N11-H35 -178°; N13-C14-C15-O16 24°; C14-C15-O17-C18 -176°; C15-O17-C18-C19 -100°; C1 on C2 axial; C14 on C2 equatorial; C5 on C4 axial; C10 on C9 axial; hydrogen bond N13-H···O16 2.23 Å, 10.1

C[C@@]12C[C@@H](C=O)CC[C@H]1[C@@](N)(F)N[C@@H]2C(=O)Oc1ccn[nH]1:

1: C3-C4-C5-O6 141°; C9-C10-N11-H35 -70°; N13-C14-C15-O16 -21°; C14-C15-O17-C18 175°; C15-O17-C18-C19 -175°; C1 on C2 axial; C14 on C2 equatorial; C5 on C4 axial; C10 on C9 equatorial; hydrogen bond N22-H···O16 2.09 Å, 0.0
2: C3-C4-C5-O6 141°; C9-C10-N11-H35 176°; N13-C14-C15-O16 156°; C14-C15-O17-C18 -178°; C15-O17-C18-C19 180°; C1 on C2 axial; C14 on C2 equatorial; C5 on C4 axial; C10 on C9 equatorial; hydrogen bond N22-H···O16 2.08 Å, 1.2
3: C3-C4-C5-O6 142°; C9-C10-N11-H35 69°; N13-C14-C15-O16 -24°; C14-C15-O17-C18 174°; C15-O17-C18-C19 4°; C1 on C2 axial; C14 on C2 equatorial; C5 on C4 axial; C10 on C9 equatorial, 1.3
4: C3-C4-C5-O6 140°; C9-C10-N11-H35 60°; N13-C14-C15-O16 157°; C14-C15-O17-C18 -175°; C15-O17-C18-C19 -5°; C1 on C2 axial; C14 on C2 equatorial; C5 on C4 axial; C10 on C9 equatorial, 4.5
5: C3-C4-C5-O6 139°; C9-C10-N11-H35 -162°; N13-C14-C15-O16 148°; C14-C15-O17-C18 -176°; C15-O17-C18-C19 1°; C1 on C2 axial; C14 on C2 equatorial; C5 on C4 axial; C10 on C9 equatorial, 7.4

C[C@@]12C[C@H](C=O)CC[C@@H]1[C@@](N)(F)N[C@@H]2C(=O)Oc1ccn[nH]1:

1: C3-C4-C5-O6 122°; C9-C10-N11-H35 64°; N13-C14-C15-O16 -17°; C14-C15-O17-C18 175°; C15-O17-C18-C19 -178°; C1 on C2 axial; C14 on C2 equatorial; C5 on C4 equatorial; C10 on C9 axial; hydrogen bond N22-H···O16 2.09 Å, 0.0
2: C3-C4-C5-O6 -1°; C9-C10-N11-H35 63°; N13-C14-C15-O16 162°; C14-C15-O17-C18 -161°; C15-O17-C18-C19 -82°; C1 on C2 axial; C14 on C2 equatorial; C5 on C4 equatorial; C10 on C9 axial; hydrogen bond N22-H···O6 2.19 Å, 1.3
3: C3-C4-C5-O6 1°; C9-C10-N11-H35 79°; N13-C14-C15-O16 -4°; C14-C15-O17-C18 178°; C15-O17-C18-C19 175°; C1 on C2 axial; C14 on C2 equatorial; C5 on C4 equatorial; C10 on C9 axial; hydrogen bond N22-H···O16 2.10 Å, 2.2
4: C3-C4-C5-O6 -124°; C9-C10-N11-H35 176°; N13-C14-C15-O16 -21°; C14-C15-O17-C18 172°; C15-O17-C18-C19 -176°; hydrogen bond N22-H···O16 2.09 Å, 6.7
5: C3-C4-C5-O6 115°; C9-C10-N11-H35 179°; N13-C14-C15-O16 -21°; C14-C15-O17-C18 172°; C15-O17-C18-C19 -175°; hydrogen bond N22-H···O16 2.10 Å, 9.6